**Computed geometry (gas phase, Å, at the energy minimum)**

46
C14H23F2N5O2
H 2.372 0.677 1.854
H 2.203 1.144 -0.879
C 0.188 -1.252 1.920
H 0.537 1.686 -2.619
C -0.538 -2.561 2.332
H 0.428 1.004 0.619
H 1.807 -0.369 -1.688
H -1.894 3.225 -5.356
H 2.024 -2.343 2.145
H 3.608 -0.501 2.183
N -0.718 4.709 -2.866
C -1.512 2.328 -2.698
C -0.286 1.867 -1.923
N -1.147 5.112 -4.971
C 0.441 0.179 -0.105
H 1.701 -1.204 3.428
H -2.484 -3.445 2.542
H -2.114 0.600 -3.251
C -0.395 -0.048 2.686
C -0.564 0.593 -1.161
H 3.846 -0.352 -0.118
N -0.678 5.616 -3.882
C -2.065 -2.476 2.274
F -0.643 -0.373 3.984
H 2.733 -1.699 0.005
O -1.555 -0.074 -1.392
C -0.091 -3.756 1.491
N 0.045 -1.087 0.477
H -0.426 -3.654 0.460
H -2.419 -2.242 1.269
C -1.240 3.622 -3.384
H 0.276 0.810 2.704
C 2.649 -0.368 1.680
H -0.532 -4.664 1.902
H 0.988 -3.892 1.475
H -0.916 -1.263 0.206
O -1.884 1.416 -3.712
F -1.570 0.375 2.144
H -2.340 2.475 -1.998
H -0.254 -2.746 3.370
C 1.851 0.123 -0.713
C 2.835 -0.628 0.183
N -1.507 3.852 -4.673
H -2.471 -1.734 2.955
H 0.043 2.652 -1.240
C 1.665 -1.335 2.344
SMILES: CC(C)[C@@]1(C(F)F)CCCC[C@@H](C(=O)C[C@H](O)c2nnn[nH]2)N1

38
C12H22N2O2
C 0.625 2.913 1.377
H 1.171 2.105 -0.510
H 0.237 -3.577 -1.178
C 0.729 -0.313 -1.853
C -0.883 2.672 -0.599
H 1.333 -2.489 -0.302
H -1.572 -1.959 -1.016
C 1.507 0.079 1.007
H -1.436 -2.832 1.107
H -1.820 2.563 -0.050
C 0.302 2.065 0.148
H 2.433 -1.309 2.110
H -2.216 -1.138 2.459
H 0.460 0.315 -2.703
C -0.320 -0.245 -0.719
H -0.045 -1.611 -4.002
H -0.493 0.440 2.604
C 0.119 0.570 0.527
H -1.223 0.242 -1.080
C -0.967 0.414 1.624
H -0.711 3.740 -0.732
H -1.020 2.242 -1.589
O -0.185 -2.139 -3.214
H -1.642 1.268 1.581
N -0.957 -1.948 0.999
C 0.819 -1.785 -2.262
H 1.465 2.504 1.935
C -1.804 -0.860 1.490
H -0.234 2.989 2.046
C -0.681 -1.726 -0.423
H 1.806 -2.043 -2.651
O 2.542 0.579 0.591
H 0.890 3.925 1.070
C 0.483 -2.534 -0.984
H 0.715 -1.537 1.944
H -2.650 -0.685 0.812
H 1.701 0.024 -1.494
N 1.523 -0.920 1.928
SMILES: CC(C)[C@@]1(C(N)=O)CCN[C@@H]2C[C@@H](O)C[C@@H]21